## Conformers of O=N[C@H](Cc1ccc(Cl)cc1)OC(F)(F)F (calculated, isolated molecules, atoms numbered as in the SMILES, hydrogens last, ±0.1 kcal/mol)

conformer: shape, energy above the lowest (kcal/mol)
1: O1-N2-C3-C4 -81°; N2-C3-C4-C5 176°; C3-C4-C5-C6 -92°; N2-C3-O12-C13 -90°; C3-O12-C13-F14 -67°, 0.00
2: O1-N2-C3-C4 123°; N2-C3-C4-C5 -65°; C3-C4-C5-C6 -86°; N2-C3-O12-C13 -96°; C3-O12-C13-F14 52°, 0.42
3: O1-N2-C3-C4 124°; N2-C3-C4-C5 69°; C3-C4-C5-C6 -92°; N2-C3-O12-C13 -100°; C3-O12-C13-F14 -67°, 1.17
4: O1-N2-C3-C4 122°; N2-C3-C4-C5 65°; C3-C4-C5-C6 -101°; N2-C3-O12-C13 -97°; C3-O12-C13-F14 172°, 1.17